A distorted molecule, calculated positions (Å), relaxed positions (Å), forces (eV/Å, ±0.009) and work on the way back, half of force times distance (eV). Atoms in the order of the SMILES, hydrogens last

O=C[C@@H]1N[C@@H]1F

atom	x (Å)	y (Å)	z (Å)	x0 (Å)	y0 (Å)	z0 (Å)	Fx (eV/Å)	Fy (eV/Å)	Fz (eV/Å)	work (eV)
O1	-1.467	0.927	1.878	-1.491	0.947	1.864	-3.695	2.695	2.285	0.055
C2	-0.589	0.358	1.393	-0.575	0.342	1.364	2.767	-2.835	-2.845	0.083
C3	-0.581	0.036	-0.083	-0.515	0.045	-0.092	3.444	-0.089	0.460	0.111
N4	0.338	-1.110	-0.445	0.336	-1.129	-0.430	-0.665	-0.136	0.381	0.005
C5	0.796	0.162	-0.796	0.772	0.165	-0.810	-1.407	0.654	-2.053	0.032
F6	1.906	0.617	-0.177	1.865	0.621	-0.148	-0.165	-0.114	0.248	0.007
H7	0.249	-0.051	1.959	0.276	-0.032	1.953	0.499	-0.066	0.129	0.006
H8	-1.438	0.276	-0.641	-1.426	0.231	-0.644	-0.930	0.082	-0.627	-0.006
H9	-0.012	-1.690	-1.204	-0.034	-1.655	-1.210	0.184	0.312	0.110	0.003
H10	0.801	0.487	-1.901	0.791	0.464	-1.848	-0.031	-0.505	1.911	0.057

Sum of the work: 0.353 eV. Energy above the relaxed shape: 0.356 eV